Conformers, calculated (isolated molecules, atoms numbered as in the SMILES, hydrogens last, from a machine-learned potential, ±0.004 eV)

CC(C)(CS)c1cc(/N=N/[C@H]2CC[C@]2(N)COc2cnno2)[nH]n1

conformer	shape	relative energy (eV)
1	C1-C2-C4-S5 178°; C2-C4-S5-H33 77°; C1-C2-C6-C7 116°; C7-C8-N9-N10 2°; N9-N10-C11-C12 139°	0.000
2	C1-C2-C4-S5 178°; C2-C4-S5-H33 77°; C1-C2-C6-C7 123°; C7-C8-N9-N10 2°; N9-N10-C11-C12 137°	0.001
3	C1-C2-C4-S5 -62°; C2-C4-S5-H33 -64°; C1-C2-C6-C7 173°; C7-C8-N9-N10 2°; N9-N10-C11-C12 133°	0.044
4	C1-C2-C4-S5 -64°; C2-C4-S5-H33 75°; C1-C2-C6-C7 163°; C7-C8-N9-N10 -180°; N9-N10-C11-C12 -148°	0.050
5	C1-C2-C4-S5 61°; C2-C4-S5-H33 -78°; C1-C2-C6-C7 -125°; C7-C8-N9-N10 -1°; N9-N10-C11-C12 15°	0.058

CC(C)(CS)c1cc(/N=N/[C@H]2CC[C@@]2(N)COc2cnno2)[nH]n1

conformer	shape	relative energy (eV)
1	C1-C2-C4-S5 178°; C2-C4-S5-H33 -82°; C1-C2-C6-C7 119°; C7-C8-N9-N10 8°; N9-N10-C11-C12 151°	0.000
2	C1-C2-C4-S5 -62°; C2-C4-S5-H33 -71°; C1-C2-C6-C7 -1°; C7-C8-N9-N10 -180°; N9-N10-C11-C12 125°	0.098
3	C1-C2-C4-S5 -63°; C2-C4-S5-H33 77°; C1-C2-C6-C7 -1°; C7-C8-N9-N10 -2°; N9-N10-C11-C12 136°	0.118
4	C1-C2-C4-S5 60°; C2-C4-S5-H33 77°; C1-C2-C6-C7 -2°; C7-C8-N9-N10 -176°; N9-N10-C11-C12 154°	0.129

CC(C)(CS)c1ccc(N)c(NOC(F)(F)F)c1

conformer	shape	relative energy (eV)
1	C1-C2-C4-S5 64°; C2-C4-S5-H27 63°; C1-C2-C6-C7 178°; C8-C9-N10-H30 -8°; C9-C11-N12-O13 164°	0.000
2	C1-C2-C4-S5 -178°; C2-C4-S5-H27 68°; C1-C2-C6-C7 -122°; C8-C9-N10-H30 -139°; C9-C11-N12-O13 -63°; hydrogen bond N10-H···O13 2.24 Å	0.002
3	C1-C2-C4-S5 60°; C2-C4-S5-H27 -76°; C1-C2-C6-C7 7°; C8-C9-N10-H30 131°; C9-C11-N12-O13 -162°	0.044
4	C1-C2-C4-S5 -59°; C2-C4-S5-H27 -77°; C1-C2-C6-C7 172°; C8-C9-N10-H30 -5°; C9-C11-N12-O13 160°	0.053
5	C1-C2-C4-S5 -70°; C2-C4-S5-H27 158°; C1-C2-C6-C7 2°; C8-C9-N10-H30 -6°; C9-C11-N12-O13 162°	0.067

CC(C)(CSC1CCCCC1)c1noc(S(N)(=O)=O)n1

conformer	shape	relative energy (eV)
1	C1-C2-C4-S5 -54°; C2-C4-S5-C6 -80°; C4-S5-C6-C7 -60°; C1-C2-C12-N13 2°; O14-C15-S16-N17 164°; S5 on C6 equatorial	0.000
2	C1-C2-C4-S5 -177°; C2-C4-S5-C6 145°; C4-S5-C6-C7 162°; C1-C2-C12-N13 -113°; O14-C15-S16-N17 -53°; S5 on C6 axial	0.064
3	C1-C2-C4-S5 -53°; C2-C4-S5-C6 -80°; C4-S5-C6-C7 178°; C1-C2-C12-N13 0°; O14-C15-S16-N17 48°; S5 on C6 equatorial	0.091
4	C1-C2-C4-S5 62°; C2-C4-S5-C6 -99°; C4-S5-C6-C7 -74°; C1-C2-C12-N13 1°; O14-C15-S16-N17 177°; S5 on C6 equatorial	0.124
5	C1-C2-C4-S5 -59°; C2-C4-S5-C6 -84°; C4-S5-C6-C7 -59°; C1-C2-C12-N13 -167°; O14-C15-S16-N17 43°; S5 on C6 equatorial	0.152

CC(C)(CSCO)c1cncc(B(O)OC=O)c1

conformer	shape	relative energy (eV)
1	C1-C2-C4-S5 -61°; C2-C4-S5-C6 -96°; C4-S5-C6-O7 -61°; S5-C6-O7-H29 -55°; C1-C2-C8-C9 -170°; hydrogen bond O14-H···O17 1.90 Å	0.000
2	C1-C2-C4-S5 -58°; C2-C4-S5-C6 -170°; C4-S5-C6-O7 66°; S5-C6-O7-H29 55°; C1-C2-C8-C9 -5°; hydrogen bond O14-H···O17 1.91 Å	0.072
3	C1-C2-C4-S5 60°; C2-C4-S5-C6 102°; C4-S5-C6-O7 63°; S5-C6-O7-H29 54°; C1-C2-C8-C9 122°; hydrogen bond O14-H···O17 1.91 Å	0.102
4	C1-C2-C4-S5 179°; C2-C4-S5-C6 134°; C4-S5-C6-O7 -59°; S5-C6-O7-H29 -55°; C1-C2-C8-C9 59°	0.267
5	C1-C2-C4-S5 -170°; C2-C4-S5-C6 -150°; C4-S5-C6-O7 65°; S5-C6-O7-H29 55°; C1-C2-C8-C9 -110°	0.309

CC(C)(C[N+](=O)[O-])C(F)(F)COC(=O)c1nnsn1

conformer	shape	relative energy (eV)
1	C1-C2-C4-N5 179°; C2-C4-N5-O6 76°; C1-C2-C8-F9 68°; C2-C8-C11-O12 -51°; C8-C11-O12-C13 -103°	0.000
2	C1-C2-C4-N5 48°; C2-C4-N5-O6 -103°; C1-C2-C8-F9 -54°; C2-C8-C11-O12 -61°; C8-C11-O12-C13 -112°	0.039
3	C1-C2-C4-N5 77°; C2-C4-N5-O6 -77°; C1-C2-C8-F9 74°; C2-C8-C11-O12 -59°; C8-C11-O12-C13 -176°	0.048
4	C1-C2-C4-N5 -76°; C2-C4-N5-O6 78°; C1-C2-C8-F9 174°; C2-C8-C11-O12 63°; C8-C11-O12-C13 107°	0.051
5	C1-C2-C4-N5 62°; C2-C4-N5-O6 -89°; C1-C2-C8-F9 62°; C2-C8-C11-O12 -180°; C8-C11-O12-C13 179°	0.093